Enthalpies of isomers (computed, gas phase, 298.15 K)

C13H13F3O (±0.012 eV)

isomer: relative enthalpy (eV)
- C=CO[C@@H](/C=C/C)c1ccc(C(F)(F)F)cc1: 0.000
- C=CO[C@@H](/C=C\C)c1ccc(C(F)(F)F)cc1: 0.060

C14H27BN4O4 (±0.014 eV)

- CC(=O)N[C@@H]1NC[C@@H](NC[C@@H]2CC[C@@H]3CCN(B(O)O)[C@@]32C)O1: 0.000
- CC(=O)N[C@@H]1NC[C@@H](NC[C@H]2CC[C@@H]3CCN(B(O)O)[C@@]32C)O1: 0.080

C13H19NO2S2 (±0.03 eV)

- C[C@@H](c1ccccc1)[C@@H]1SCCC[C@@H]1S(N)(=O)=O: 0.000
- Cc1ccc(NS(=O)(=O)[C@@H]2CCCSCC2)cc1: 0.259
- C=CCC(=O)CC(=O)[C@@H]1N[C@@H]2CCSC[C@H]2CS1: 0.947
- CS(=O)(=O)[C@@]12CC[C@@H](C#N)C[C@]13CC[C@@H]3CSC2: 1.304
- C=C[C@@]1(N(C)C)CCc2c(csc2S(C)(=O)=O)C1: 1.674

C13H21N3O3S2 (±0.013 eV)

- CSCC(C)(C)[C@@H]1Oc2nnsc2[C@@H](C(C)=O)C[C@H]1NO: 0.000
- CSCC(C)(C)[C@@H]1Oc2nnsc2[C@H](C(C)=O)C[C@@H]1NO: 0.020
- CSCC(C)(C)[C@@H]1Oc2nnsc2[C@H](C(C)=O)C[C@H]1NO: 0.251
- CSCC(C)(C)[C@@H]1Oc2nnsc2[C@@H](C(C)=O)C[C@@H]1NO: 0.282

C8H14N2O3 (±0.02 eV)

- CNC(=O)[C@@H]1C[C@H](C(C)=O)NCO1: 0.000
- O=[N+]([O-])[C@@H]1CC[C@@H]2CCOC[C@H]2N1: 2.714

C6H11NO3Si (±0.009 eV)

- CC(=O)C/C=N\OC(=O)C[SiH3]: 0.000
- CC(=O)C/C=N/OC(=O)C[SiH3]: 0.027

C6H8BrF2NOS (±0.01 eV)

- NC(=O)[C@@H]1C[C@@H](C(F)F)S[C@H]1Br: 0.000
- NC(=O)[C@@H]1C[C@H](C(F)F)S[C@H]1Br: 0.008
- NC(=O)[C@@H]1C[C@H](C(F)F)S[C@@H]1Br: 0.053
- NC(=O)[C@@H]1C[C@@H](C(F)F)S[C@@H]1Br: 0.083

C7H12N2O3 (±0.01 eV)

- CN(/C=C/CC(=O)O)CC(N)=O: 0.000
- CN(/C=C\CC(=O)O)CC(N)=O: 0.124